# Deprotonation enthalpies, calculated (gas phase, 298.15 K, ±2 kJ/mol)

## CC(C)C(O)(C#N)Cc1ccc(C#N)cc1

ion formed                       atom  deprotonation enthalpy (kJ/mol)
CC(C)C([O-])(C#N)Cc1ccc(C#N)cc1  O     1434.5

## O=CCNC(=O)OCC1CC1

ion formed             atom  deprotonation enthalpy (kJ/mol)
O=CC[N-]C(=O)OCC1CC1   N     1471.4
O=C[CH-]NC(=O)OCC1CC1  C     1471.8